Conformers (computed, gas phase, atoms numbered as in the SMILES, hydrogens last, ±0.1 kcal/mol)

cyclobutylcyclohexane, C1CCC(C2CCC2)CC1:

conformer	shape	energy above the lowest (kcal/mol)
1	C3-C4-C5-C6 171°; C5 on C4 equatorial	0.00
2	C3-C4-C5-C6 169°; C5 on C4 equatorial	1.33
3	C3-C4-C5-C6 68°; C5 on C4 equatorial	1.62
4	C3-C4-C5-C6 52°; C5 on C4 equatorial	2.28
5	C3-C4-C5-C6 64°	6.16

cyclohexane, C1CCCCC1:

conformer	shape	energy above the lowest (kcal/mol)
1	differs in other angles	0.00
2	differs in other angles	6.09

C=C(C)[C@H]1CC[C@@H](B(O)O)CC1:

conformer	shape	energy above the lowest (kcal/mol)
1	C1-C2-C4-C5 122°; C6-C7-B8-O9 153°; C7-B8-O9-H24 177°; C7-B8-O10-H25 3°; C2 on C4 equatorial; B8 on C7 axial	0.00
2	C1-C2-C4-C5 113°; C6-C7-B8-O9 155°; C7-B8-O9-H24 -3°; C7-B8-O10-H25 3°; C2 on C4 equatorial; B8 on C7 axial	2.23
3	C1-C2-C4-C5 111°; C6-C7-B8-O9 157°; C7-B8-O9-H24 177°; C7-B8-O10-H25 -177°; C2 on C4 equatorial; B8 on C7 axial	2.74
4	C1-C2-C4-C5 125°; C6-C7-B8-O9 103°; C7-B8-O9-H24 -177°; C7-B8-O10-H25 177°	8.93

C=C(C)[C@H]1CC[C@H](B(O)O)CC1:

conformer	shape	energy above the lowest (kcal/mol)
1	C1-C2-C4-C5 115°; C6-C7-B8-O9 1°; C7-B8-O9-H24 0°; C7-B8-O10-H25 180°; C2 on C4 equatorial; B8 on C7 equatorial	0.00
2	C1-C2-C4-C5 119°; C6-C7-B8-O9 9°; C7-B8-O9-H24 179°; C7-B8-O10-H25 -179°; C2 on C4 equatorial; B8 on C7 equatorial	3.05
3	C1-C2-C4-C5 126°; C6-C7-B8-O9 169°; C7-B8-O9-H24 178°; C7-B8-O10-H25 -179°; C2 on C4 equatorial; B8 on C7 equatorial	3.12
4	C1-C2-C4-C5 -65°; C6-C7-B8-O9 -178°; C7-B8-O9-H24 1°; C7-B8-O10-H25 0°; C2 on C4 equatorial; B8 on C7 equatorial	3.32
5	C1-C2-C4-C5 118°; C6-C7-B8-O9 -13°; C7-B8-O9-H24 -179°; C7-B8-O10-H25 178°; C2 on C4 equatorial; B8 on C7 equatorial	4.81

C=C(C)[C@H]1CC[C@H](C#N)CC1:

conformer	shape	energy above the lowest (kcal/mol)
1	C1-C2-C4-C5 118°; C2 on C4 equatorial; C8 on C7 equatorial	0.00
2	C1-C2-C4-C5 -134°; C2 on C4 axial; C8 on C7 axial	1.24
3	C1-C2-C4-C5 94°; C2 on C4 axial; C8 on C7 axial	4.17
4	C1-C2-C4-C5 106°	5.93
5	C1-C2-C4-C5 111°	6.10

C=C(C)[C@H]1CC[C@@H](C(C)(C)C)CC1:

conformer	shape	energy above the lowest (kcal/mol)
1	C1-C2-C4-C5 -134°; C6-C7-C8-C9 -58°; C2 on C4 axial; C8 on C7 equatorial	0.00
2	C1-C2-C4-C5 96°; C6-C7-C8-C9 62°; C2 on C4 axial; C8 on C7 equatorial	2.58
3	C1-C2-C4-C5 131°; C6-C7-C8-C9 72°	3.41
4	C1-C2-C4-C5 124°; C6-C7-C8-C9 72°	3.87